## Deprotonation enthalpies (computed, gas phase, 298.15 K, ±0.02 eV)

### Cc1nnncc1CN

ion formed	atom	deprotonation enthalpy (eV)
Cc1nnncc1C[NH-]	N	16.192

### Cc1nocc1B(O)O

ion formed	atom	deprotonation enthalpy (eV)
Cc1nocc1B([O-])O	O	14.993

### Cc1nsc(CCO)n1

ion formed	atom	deprotonation enthalpy (eV)
Cc1nsc(CC[O-])n1	O	15.490

### Cc1oncc1CO

ion formed	atom	deprotonation enthalpy (eV)
Cc1oncc1C[O-]	O	15.897